**Computed reaction thermochemistry (gas phase, 298.15 K, ±0.02 eV)**

reaction,ΔH (eV)
OCC1CCN(F)C1 -> O=CC1CCN(F)C1 + hydrogen ([H][H]),0.768
OCC1CCN(F)C1 + chlorine (ClCl) -> OCC1CC(Cl)N(F)C1 + hydrogen chloride (Cl),-1.277